Isomers (computed, isolated molecules, 298.15 K)

C3H8N2O (±0.16 kcal/mol)

isomer: ΔH relative to the lowest isomer listed (kcal/mol)
C/C(CN)=N\O: 0.0
C/C(CN)=N/O: 1.1

C4H5N3O4 (±0.5 kcal/mol)

N#CCOC(=O)NC[N+](=O)[O-]: 15.6
N#C[C@@H](N)C(=O)OC[N+](=O)[O-]: 27.3
N[C@@H]1C(=O)NC(=O)[C@H]1[N+](=O)[O-]: 0.0
N#CCOC(=O)[C@@H](N)[N+](=O)[O-]: 25.6
N#CCN[C@@H](C(=O)O)[N+](=O)[O-]: 22.3
N#CCNC(=O)OC[N+](=O)[O-]: 16.2

C10H11ClF3N3O4 (±0.3 kcal/mol)

CO/N=C/c1nc2c(o1)[C@@H]([C@H](Cl)COC(F)(F)F)NCO2: 0.0
CO/N=C/c1nc2c(o1)[C@@H]([C@@H](Cl)COC(F)(F)F)NCO2: 1.0
CO/N=C\c1nc2c(o1)[C@@H]([C@H](Cl)COC(F)(F)F)NCO2: 2.8
CO/N=C\c1nc2c(o1)[C@@H]([C@@H](Cl)COC(F)(F)F)NCO2: 2.3

C6H9NO2 (±0.19 kcal/mol)

C=C[C@@H]1CC[C@@H]1[N+](=O)[O-]: 1.3
C=C[C@@H]1CC[C@H]1[N+](=O)[O-]: 0.0